Calculated conformers (isolated molecules, atoms numbered as in the SMILES, hydrogens last, ±0.1 kcal/mol)

CP(C)CCCN

| conformer | shape | relative energy (kcal/mol) |
| --- | --- | --- |
| 1 | C1-P2-C4-C5 76°; P2-C4-C5-C6 178°; C4-C5-C6-N7 -179°; C5-C6-N7-H20 -59° | 0.00 |
| 2 | C1-P2-C4-C5 -170°; P2-C4-C5-C6 -51°; C4-C5-C6-N7 -55°; C5-C6-N7-H20 76° | 0.02 |
| 3 | C1-P2-C4-C5 75°; P2-C4-C5-C6 173°; C4-C5-C6-N7 64°; C5-C6-N7-H20 173° | 0.12 |
| 4 | C1-P2-C4-C5 75°; P2-C4-C5-C6 179°; C4-C5-C6-N7 -63°; C5-C6-N7-H20 -57° | 0.19 |
| 5 | C1-P2-C4-C5 -176°; P2-C4-C5-C6 -180°; C4-C5-C6-N7 178°; C5-C6-N7-H20 64° | 0.26 |

CP(C)CC[S@@](C)=O

| conformer | shape | relative energy (kcal/mol) |
| --- | --- | --- |
| 1 | C1-P2-C4-C5 -76°; P2-C4-C5-S6 178°; C4-C5-S6-C7 -175° | 0.00 |
| 2 | C1-P2-C4-C5 174°; P2-C4-C5-S6 -167°; C4-C5-S6-C7 -64° | 0.50 |
| 3 | C1-P2-C4-C5 -176°; P2-C4-C5-S6 -163°; C4-C5-S6-C7 -67° | 0.52 |
| 4 | C1-P2-C4-C5 -171°; P2-C4-C5-S6 -70°; C4-C5-S6-C7 -169° | 0.61 |
| 5 | C1-P2-C4-C5 -54°; P2-C4-C5-S6 176°; C4-C5-S6-C7 -174° | 0.90 |

CP(C)CC[Si](C)(C)C

| conformer | shape | relative energy (kcal/mol) |
| --- | --- | --- |
| 1 | C1-P2-C4-C5 -74°; P2-C4-C5-Si6 -178°; C4-C5-Si6-C7 -62° | 0.00 |
| 2 | C1-P2-C4-C5 69°; P2-C4-C5-Si6 61°; C4-C5-Si6-C7 -85° | 0.49 |
| 3 | C1-P2-C4-C5 -51°; P2-C4-C5-Si6 -180°; C4-C5-Si6-C7 60° | 0.76 |

CS(=O)(=O)CCBr

| conformer | shape | relative energy (kcal/mol) |
| --- | --- | --- |
| 1 | C1-S2-C5-C6 -180°; S2-C5-C6-Br7 180° | 0.00 |
| 2 | C1-S2-C5-C6 80°; S2-C5-C6-Br7 -81° | 0.13 |
| 3 | C1-S2-C5-C6 -73°; S2-C5-C6-Br7 -179° | 0.37 |
| 4 | C1-S2-C5-C6 163°; S2-C5-C6-Br7 75° | 2.79 |
| 5 | C1-S2-C5-C6 -72°; S2-C5-C6-Br7 -84° | 3.72 |

CS(=O)(=O)CCC(F)F

| conformer | shape | relative energy (kcal/mol) |
| --- | --- | --- |
| 1 | C1-S2-C5-C6 180°; S2-C5-C6-C7 180°; C5-C6-C7-F8 -59° | 0.00 |
| 2 | C1-S2-C5-C6 180°; S2-C5-C6-C7 -78°; C5-C6-C7-F8 -59° | 0.29 |
| 3 | C1-S2-C5-C6 73°; S2-C5-C6-C7 179°; C5-C6-C7-F8 -57° | 0.92 |
| 4 | C1-S2-C5-C6 177°; S2-C5-C6-C7 176°; C5-C6-C7-F8 177° | 0.95 |
| 5 | C1-S2-C5-C6 -95°; S2-C5-C6-C7 62°; C5-C6-C7-F8 170° | 1.43 |

CS(=O)(=O)CCC1CCC1

| conformer | shape | relative energy (kcal/mol) |
| --- | --- | --- |
| 1 | C1-S2-C5-C6 179°; S2-C5-C6-C7 179°; C5-C6-C7-C8 -67° | 0.00 |
| 2 | C1-S2-C5-C6 65°; S2-C5-C6-C7 172°; C5-C6-C7-C8 -66° | 0.11 |
| 3 | C1-S2-C5-C6 -66°; S2-C5-C6-C7 -177°; C5-C6-C7-C8 -68° | 0.19 |
| 4 | C1-S2-C5-C6 -168°; S2-C5-C6-C7 -68°; C5-C6-C7-C8 -60° | 0.38 |
| 5 | C1-S2-C5-C6 180°; S2-C5-C6-C7 179°; C5-C6-C7-C8 -75° | 0.78 |